## Bond dissociation enthalpy by substituent, calculated (gas phase, 298.15 K, from a machine-learned potential, ±0.5 kcal/mol)

| substituent | molecule | product | bond dissociation enthalpy (kcal/mol) |
| --- | --- | --- | --- |
| tert-butyl | CC(C)(C)Cc1cccc(C=[N+]=[N-])c1 | CC(C)(C)Cc1[c]ccc(C=[N+]=[N-])c1 + [H] | 113.0 |
| ethyl | CCCc1cccc(C=[N+]=[N-])c1 | CCCc1[c]ccc(C=[N+]=[N-])c1 + [H] | 113.2 |
| H | Cc1cccc(C=[N+]=[N-])c1 | Cc1[c]ccc(C=[N+]=[N-])c1 + [H] | 113.2 |
| methoxy | COCc1cccc(C=[N+]=[N-])c1 | COCc1[c]ccc(C=[N+]=[N-])c1 + [H] | 113.4 |
| methylsulfonyl | CS(=O)(=O)Cc1cccc(C=[N+]=[N-])c1 | CS(=O)(=O)Cc1[c]ccc(C=[N+]=[N-])c1 + [H] | 113.5 |
| methoxycarbonyl | COC(=O)Cc1cccc(C=[N+]=[N-])c1 | COC(=O)Cc1[c]ccc(C=[N+]=[N-])c1 + [H] | 113.6 |
| ethynyl | C#CCc1cccc(C=[N+]=[N-])c1 | C#CCc1[c]ccc(C=[N+]=[N-])c1 + [H] | 113.6 |
| cyano | N#CCc1cccc(C=[N+]=[N-])c1 | N#CCc1[c]ccc(C=[N+]=[N-])c1 + [H] | 113.9 |